**Computed effects of one substituent (gas phase, 298.15 K, machine-learned potential, ±0.5 kcal/mol)**

Bond dissociation enthalpy

substituent	molecule	product	bond dissociation enthalpy (kcal/mol)
acetoxy	C#CCCC(C)OC(C)=O	C#CC[CH]C(C)OC(C)=O + [H]	101.0
mercapto	C#CCCC(C)S	C#CC[CH]C(C)S + [H]	99.0
H	C#CCCCC	C#CC[CH]CC + [H]	99.9
carboxy	C#CCCC(C)C(=O)O	C#CC[CH]C(C)C(=O)O + [H]	101.2
ethyl	C#CCCC(C)CC	C#CC[CH]C(C)CC + [H]	99.6
carbamoyl	C#CCCC(C)C(N)=O	C#CC[CH]C(C)C(N)=O + [H]	100.0
methylsulfonyl	C#CCCC(C)S(C)(=O)=O	C#CC[CH]C(C)S(C)(=O)=O + [H]	98.3
methylperoxy	C#CCCC(C)OOC	C#CC[CH]C(C)OOC + [H]	101.1
ethynyl	C#CCCC(C)C#C	C#CC[CH]C(C)C#C + [H]	101.2
formyl	C#CCCC(C)C=O	C#CC[CH]C(C)C=O + [H]	100.1
chloro	C#CCCC(C)Cl	C#CC[CH]C(C)Cl + [H]	99.6
benzyl	C#CCCC(C)Cc1ccccc1	C#CC[CH]C(C)Cc1ccccc1 + [H]	99.6
methyl	C#CCCC(C)C	C#CC[CH]C(C)C + [H]	100.4
hydroxy	C#CCCC(C)O	C#CC[CH]C(C)O + [H]	100.7
tert-butyl	C#CCCC(C)C(C)(C)C	C#CC[CH]C(C)C(C)(C)C + [H]	98.5
cyclopropyl	C#CCCC(C)C1CC1	C#CC[CH]C(C)C1CC1 + [H]	100.2
trifluoromethyl	C#CCCC(C)C(F)(F)F	C#CC[CH]C(C)C(F)(F)F + [H]	100.5
hydroxymethyl	C#CCCC(C)CO	C#CC[CH]C(C)CO + [H]	99.6
nitrosooxy	C#CCCC(C)ON=O	C#CC[CH]C(C)ON=O + [H]	101.1
isopropyl	C#CCCC(C)C(C)C	C#CC[CH]C(C)C(C)C + [H]	99.2
methoxycarbonyl	C#CCCC(C)C(=O)OC	C#CC[CH]C(C)C(=O)OC + [H]	101.0
vinyl	C#CCCC(C)C=C	C#CC[CH]C(C)C=C + [H]	100.5
acetamido	C#CCCC(C)NC(C)=O	C#CC[CH]C(C)NC(C)=O + [H]	100.1
bromo	C#CCCC(C)Br	C#CC[CH]C(C)Br + [H]	97.5
nitro	C#CCCC(C)[N+](=O)[O-]	C#CC[CH]C(C)[N+](=O)[O-] + [H]	100.6
cyano	C#CCCC(C)C#N	C#CC[CH]C(C)C#N + [H]	101.8
dimethylamino	C#CCCC(C)N(C)C	C#CC[CH]C(C)N(C)C + [H]	99.7
methoxy	C#CCCC(C)OC	C#CC[CH]C(C)OC + [H]	100.9
aminomethyl	C#CCCC(C)CN	C#CC[CH]C(C)CN + [H]	99.7
acetyl	C#CCCC(C)C(C)=O	C#CC[CH]C(C)C(C)=O + [H]	101.2
fluoro	C#CCCC(C)F	C#CC[CH]C(C)F + [H]	101.5
nitrooxy	C#CCCC(C)O[N+](=O)[O-]	C#CC[CH]C(C)O[N+](=O)[O-] + [H]	100.9
phenyl	C#CCCC(C)c1ccccc1	C#CC[CH]C(C)c1ccccc1 + [H]	100.6
dimethoxyphosphoryloxy	C#CCCC(C)OP(=O)(OC)OC	C#CC[CH]C(C)OP(=O)(OC)OC + [H]	101.2
phosphono	C#CCCC(C)P(=O)(O)O	C#CC[CH]C(C)P(=O)(O)O + [H]	99.0
amino	C#CCCC(C)N	C#CC[CH]C(C)N + [H]	100.8
methylthio	C#CCCC(C)SC	C#CC[CH]C(C)SC + [H]	99.1

substituent	molecule	product	bond dissociation enthalpy (kcal/mol)
fluoro	O=C(O)c1cc(F)ccn1	O=C(O)c1cc(F)c[c]n1 + [H]	109.7
benzyl	O=C(O)c1cc(Cc2ccccc2)ccn1	O=C(O)c1cc(Cc2ccccc2)c[c]n1 + [H]	109.3
tert-butyl	CC(C)(C)c1ccnc(C(=O)O)c1	CC(C)(C)c1c[c]nc(C(=O)O)c1 + [H]	108.9
cyano	N#Cc1ccnc(C(=O)O)c1	N#Cc1c[c]nc(C(=O)O)c1 + [H]	110.0
isopropyl	CC(C)c1ccnc(C(=O)O)c1	CC(C)c1c[c]nc(C(=O)O)c1 + [H]	108.9
bromo	O=C(O)c1cc(Br)ccn1	O=C(O)c1cc(Br)c[c]n1 + [H]	109.4
chloro	O=C(O)c1cc(Cl)ccn1	O=C(O)c1cc(Cl)c[c]n1 + [H]	109.6
trifluoromethyl	O=C(O)c1cc(C(F)(F)F)ccn1	O=C(O)c1cc(C(F)(F)F)c[c]n1 + [H]	109.9
methoxy	COc1ccnc(C(=O)O)c1	COc1c[c]nc(C(=O)O)c1 + [H]	109.6
phenyl	O=C(O)c1cc(-c2ccccc2)ccn1	O=C(O)c1cc(-c2ccccc2)c[c]n1 + [H]	109.2
mercapto	O=C(O)c1cc(S)ccn1	O=C(O)c1cc(S)c[c]n1 + [H]	109.4
dimethylamino	CN(C)c1ccnc(C(=O)O)c1	CN(C)c1c[c]nc(C(=O)O)c1 + [H]	108.9
hydroxy	O=C(O)c1cc(O)ccn1	O=C(O)c1cc(O)c[c]n1 + [H]	109.6
carboxy	O=C(O)c1ccnc(C(=O)O)c1	O=C(O)c1c[c]nc(C(=O)O)c1 + [H]	109.8
amino	Nc1ccnc(C(=O)O)c1	Nc1c[c]nc(C(=O)O)c1 + [H]	109.1
methylsulfonyl	CS(=O)(=O)c1ccnc(C(=O)O)c1	CS(=O)(=O)c1c[c]nc(C(=O)O)c1 + [H]	109.7
nitro	O=C(O)c1cc([N+](=O)[O-])ccn1	O=C(O)c1cc([N+](=O)[O-])c[c]n1 + [H]	110.3
ethyl	CCc1ccnc(C(=O)O)c1	CCc1c[c]nc(C(=O)O)c1 + [H]	109.1
vinyl	C=Cc1ccnc(C(=O)O)c1	C=Cc1c[c]nc(C(=O)O)c1 + [H]	109.2
methoxycarbonyl	COC(=O)c1ccnc(C(=O)O)c1	COC(=O)c1c[c]nc(C(=O)O)c1 + [H]	109.7
ethynyl	C#Cc1ccnc(C(=O)O)c1	C#Cc1c[c]nc(C(=O)O)c1 + [H]	109.5
methyl	Cc1ccnc(C(=O)O)c1	Cc1c[c]nc(C(=O)O)c1 + [H]	109.1
formyl	O=Cc1ccnc(C(=O)O)c1	O=Cc1c[c]nc(C(=O)O)c1 + [H]	109.8
acetamido	CC(=O)Nc1ccnc(C(=O)O)c1	CC(=O)Nc1c[c]nc(C(=O)O)c1 + [H]	109.5
acetyl	CC(=O)c1ccnc(C(=O)O)c1	CC(=O)c1c[c]nc(C(=O)O)c1 + [H]	109.7
hydroxymethyl	O=C(O)c1cc(CO)ccn1	O=C(O)c1cc(CO)c[c]n1 + [H]	109.1
aminomethyl	NCc1ccnc(C(=O)O)c1	NCc1c[c]nc(C(=O)O)c1 + [H]	109.1
methylthio	CSc1ccnc(C(=O)O)c1	CSc1c[c]nc(C(=O)O)c1 + [H]	109.5
H	O=C(O)c1ccccn1	O=C(O)c1ccc[c]n1 + [H]	109.2
acetoxy	CC(=O)Oc1ccnc(C(=O)O)c1	CC(=O)Oc1c[c]nc(C(=O)O)c1 + [H]	109.6
cyclopropyl	O=C(O)c1cc(C2CC2)ccn1	O=C(O)c1cc(C2CC2)c[c]n1 + [H]	109.1
carbamoyl	NC(=O)c1ccnc(C(=O)O)c1	NC(=O)c1c[c]nc(C(=O)O)c1 + [H]	109.8

Proton affinity

substituent	molecule	product	proton affinity (kcal/mol)
fluoro	CP(C)NC(=O)NF	CP(C)NC(=[OH+])NF	206.7
nitro	CP(C)NC(=O)N[N+](=O)[O-]	CP(C)NC(=[OH+])N[N+](=O)[O-]	204.7
H	CP(C)NC(N)=O	CP(C)NC(N)=[OH+]	218.8
amino	CP(C)NC(=O)NN	CP(C)NC(=[OH+])NN	223.9
phenyl	CP(C)NC(=O)Nc1ccccc1	CP(C)NC(=[OH+])Nc1ccccc1	223.8
vinyl	C=CNC(=O)NP(C)C	C=CNC(=[OH+])NP(C)C	217.7